# Calculated enthalpies of homolysis (gas phase, 298.15 K, ±0.6 kcal/mol)

## O=C(O)CC1CCC(Oc2ccccc2)C1=O

| bond | radicals formed | enthalpy of homolysis (kcal/mol) |
| --- | --- | --- |
| C-H | O=C(O)CC1CCC(Oc2[c]cccc2)C1=O + hydrogen atom ([H]) | 114.0 |
| C-H | O=C(O)CC1CCC(Oc2cc[c]cc2)C1=O + hydrogen atom ([H]) | 113.6 |
| C-H | O=C(O)CC1CCC(Oc2c[c]ccc2)C1=O + hydrogen atom ([H]) | 112.5 |
| O-H | [O]C(=O)CC1CCC(Oc2ccccc2)C1=O + hydrogen atom ([H]) | 111.2 |
| C-O | O=[C]CC1CCC(Oc2ccccc2)C1=O + hydroxyl radical ([OH]) | 110.6 |
| C-H | O=C(O)CC1C[CH]C(Oc2ccccc2)C1=O + hydrogen atom ([H]) | 100.0 |
| C-H | O=C(O)CC1[CH]CC(Oc2ccccc2)C1=O + hydrogen atom ([H]) | 99.5 |
| C-O | [O]C1CCC(CC(=O)O)C1=O + phenyl radical ([c]1ccccc1) | 99.4 |
| C-H | O=C(O)[CH]C1CCC(Oc2ccccc2)C1=O + hydrogen atom ([H]) | 95.1 |
| C-C | O=[C]O + [CH2]C1CCC(Oc2ccccc2)C1=O | 95.0 |
| C-H | O=C(O)C[C]1CCC(Oc2ccccc2)C1=O + hydrogen atom ([H]) | 89.0 |
| C-H | O=C(O)CC1CC[C](Oc2ccccc2)C1=O + hydrogen atom ([H]) | 84.2 |
| C-C | [CH2]C(=O)O + O=C1[CH]CCC1Oc1ccccc1 | 78.9 |
| C-O | O=C(O)CC1CC[CH]C1=O + phenoxy radical ([O]c1ccccc1) | 57.3 |

## O=[N+]([O-])C=CCOC(F)(F)F

| bond | radicals formed | enthalpy of homolysis (kcal/mol) |
| --- | --- | --- |
| C-F | O=[N+]([O-])C=CCO[C](F)F + fluorine atom ([F]) | 128.1 |
| C-H | O=[N+]([O-])[C]=CCOC(F)(F)F + hydrogen atom ([H]) | 118.1 |
| C-H | O=[N+]([O-])C=[C]COC(F)(F)F + hydrogen atom ([H]) | 112.8 |
| C-O | [O]CC=C[N+](=O)[O-] + F[C](F)F | 104.1 |
| C-C | [CH]=C[N+](=O)[O-] + [CH2]OC(F)(F)F | 103.1 |
| C-H | O=[N+]([O-])C=C[CH]OC(F)(F)F + hydrogen atom ([H]) | 82.4 |
| C-O | [CH2]C=C[N+](=O)[O-] + [O]C(F)(F)F | 80.7 |
| C-N | O=[N+][O-] + [CH]=CCOC(F)(F)F | 71.1 |